Electron affinities of radicals, computed (isolated molecules, 298.15 K, ±0.5 kcal/mol)

radical: anion | electron affinity (kcal/mol)
[NH]Cc1cccc(-c2ccco2)c1: [NH-]Cc1cccc(-c2ccco2)c1 | 25.2
CC([O])CN(C)C: CC([O-])CN(C)C | 44.0
[CH2]C(=O)NCOC(=N)CCC#N: [CH2-]C(=O)NCOC(=N)CCC#N | 46.1
CC(=O)NCOC(=N)C[CH]C#N: CC(=O)NCOC(=N)C[CH-]C#N | 47.6
Cc1ccc(C#CCC[O])cc1: Cc1ccc(C#CCC[O-])cc1 | 48.9
CCCC=Cc1cccc(C[O])c1: CCCC=Cc1cccc(C[O-])c1 | 50.8
CC(=O)[N]COC(=N)CCC#N: CC(=O)[N-]COC(=N)CCC#N | 75.2
CC(C)(C)C1=CC(=O)NC(=O)[N]1: CC(C)(C)c1cc(=O)[nH]c(=O)[n-]1 | 79.8
CC(C)(C)C1=CC(=O)[N]C(=O)N1: CC(C)(C)c1cc(=O)[n-]c(=O)[nH]1 | 87.9